Heats of reaction, computed (gas phase, 298.15 K, ±0.8 kcal/mol)

reaction: type | reaction enthalpy (kcal/mol) | ΔG (kcal/mol)
- OCC(Cl)Nc1nonc1F -> O=CC(Cl)Nc1nonc1F + [H][H]: loss of hydrogen from the alcohol | 21.8 | 12.6
- OCC(Cl)Nc1nonc1F + C -> CCO + Fc1nonc1NCCl: exchange of groups with methane | 8.6 | 5.9
- OCC(Cl)Nc1nonc1F -> OC=CNc1nonc1F + Cl: loss of hydrogen chloride | 12.3 | 0.3
- OCC(Cl)Nc1nonc1F + ClCl -> OC(Cl)C(Cl)Nc1nonc1F + Cl: chlorination of a saturated carbon | -29.8 | -29.0
- OCC(Cl)Nc1nonc1F + ClCl -> OCC(Cl)(Cl)Nc1nonc1F + Cl: chlorination of a saturated carbon | -24.6 | -23.7
- OCC(Cl)Nc1nonc1F + O -> OCC(O)Nc1nonc1F + Cl: exchange of chlorine for hydroxyl | 1.0 | 2.2
- OCC(Cl)Nc1nonc1F -> C=C(Cl)Nc1nonc1F + O: loss of water | 10.9 | -0.9
- OCC(Cl)Nc1nonc1F + C -> CC(Cl)Nc1nonc1F + CO: exchange of groups with methane | 6.9 | 4.6
- FC(F)(F)C1CCCC(C2CC2)N1 + [H][H] -> CCCC1CCCC(C(F)(F)F)N1: opening of the three-membered ring with hydrogen | -34.0 | -26.0
- FC(F)(F)C1CCCC(C2CC2)N1 + ClCl -> FC(F)(F)C1(Cl)CCCC(C2CC2)N1 + Cl: chlorination of a saturated carbon | -32.7 | -31.7
- FC(F)(F)C1CCCC(C2CC2)N1 + ClCl -> FC(F)(F)C1CC(Cl)CC(C2CC2)N1 + Cl: chlorination of a saturated carbon | -31.4 | -30.7
- FC(F)(F)C1CCCC(C2CC2)N1 + [H][H] -> CC(C)C1CCCC(C(F)(F)F)N1: opening of the three-membered ring with hydrogen | -35.8 | -27.7
- FC(F)(F)C1CCCC(C2CC2)N1 + C -> CC1CCCC(C2CC2)N1 + FC(F)F: exchange of groups with methane | 7.7 | 6.0
- CS(=O)(=O)c1cccc(NCC(=O)O)c1 + ClCl -> CS(=O)(=O)c1cc(Cl)cc(NCC(=O)O)c1 + Cl: chlorination of the aromatic ring | -28.5 | -28.0
- CS(=O)(=O)c1cccc(NCC(=O)O)c1 + O[N+](=O)[O-] -> CS(=O)(=O)c1cccc(NCC(=O)O)c1[N+](=O)[O-] + O: nitration of the aromatic ring with nitric acid | -22.2 | -20.0
- CS(=O)(=O)c1cccc(NCC(=O)O)c1 + ClCl -> O=C(O)CNc1cccc(S(=O)(=O)CCl)c1 + Cl: chlorination of a saturated carbon | -23.4 | -22.6
- CS(=O)(=O)c1cccc(NCC(=O)O)c1 + ClCl -> CS(=O)(=O)c1ccc(Cl)c(NCC(=O)O)c1 + Cl: chlorination of the aromatic ring | -29.8 | -29.2
- CS(=O)(=O)c1cccc(NCC(=O)O)c1 + ClCl -> CS(=O)(=O)c1cccc(NC(Cl)C(=O)O)c1 + Cl: chlorination of a saturated carbon | -28.8 | -27.9
- CS(=O)(=O)c1cccc(NCC(=O)O)c1 + O[N+](=O)[O-] -> CS(=O)(=O)c1cc(NCC(=O)O)cc([N+](=O)[O-])c1 + O: nitration of the aromatic ring with nitric acid | -28.7 | -27.2
- CS(=O)(=O)c1cccc(NCC(=O)O)c1 -> CNc1cccc(S(C)(=O)=O)c1 + O=C=O: loss of carbon dioxide | -6.0 | -16.8
- CS(=O)(=O)c1cccc(NCC(=O)O)c1 + C -> CC(=O)O + CNc1cccc(S(C)(=O)=O)c1: exchange of groups with methane | 3.1 | 0.3